Computed isomers (gas phase, 298.15 K, machine-learned potential, ±1.5 kJ/mol)

C3H3BrF3N:

| isomer | relative enthalpy (kJ/mol) |
| --- | --- |
| N=C(Br)CC(F)(F)F | 0 |
| FC(F)(F)[C@@H]1N[C@H]1Br | 94 |
| FC(F)(F)[C@@H]1C[N@@]1Br | 172 |

C13H25NO2:

| isomer | relative enthalpy (kJ/mol) |
| --- | --- |
| CC(C)(CCCO)[C@@H]1CCC[C@H](C(N)=O)C1 | 0 |
| CC(C)(CCCO)[C@@H]1CCC[C@@H](C(N)=O)C1 | 9 |

C5H6N2O3:

| isomer | relative enthalpy (kJ/mol) |
| --- | --- |
| O=C(O)[C@@H](O)c1ncc[nH]1 | 0 |
| COC(=O)c1ncc(N)o1 | 100 |
| CC(=O)ONc1cocn1 | 236 |